Geometry, calculated (isolated molecules, Å, at the energy minimum)

c1cnn(CN[C@H]2CC[C@H]3CC[C@@H]3C2)c1, C12H19N3:

34
c1cnn(CN[C@H]2CC[C@H]3CC[C@@H]3C2)c1
C 3.808 -0.943 2.479
C 3.544 -2.204 1.917
N 2.983 -2.098 0.714
N 2.893 -0.777 0.493
C 2.218 -0.306 -0.713
N 0.826 -0.643 -0.782
C 0.019 -0.250 0.379
C -0.086 1.285 0.468
C -0.898 1.951 -0.658
C -2.232 1.245 -0.648
C -3.385 1.221 -1.673
C -3.579 -0.272 -1.269
C -2.087 -0.255 -0.878
C -1.356 -0.936 0.253
C 3.365 -0.048 1.529
H 4.254 -0.717 3.431
H 3.738 -3.179 2.328
H 2.357 0.773 -0.740
H 2.723 -0.748 -1.568
H 0.751 -1.646 -0.904
H 0.492 -0.597 1.307
H -0.563 1.521 1.423
H 0.916 1.714 0.523
H -0.972 3.024 -0.474
H -0.403 1.805 -1.621
H -2.690 1.382 0.340
H -4.217 1.908 -1.534
H -3.014 1.296 -2.695
H -3.907 -0.976 -2.031
H -4.225 -0.352 -0.394
H -1.511 -0.385 -1.798
H -1.209 -2.009 0.100
H -1.905 -0.813 1.189
H 3.352 1.028 1.506

Rotational constants (GHz): 1.725, 0.294, 0.280

c1cnn(CN[C@H]2CC[C@@H]3CC[C@H]3C2)c1, C12H19N3:

34
c1cnn(CN[C@H]2CC[C@@H]3CC[C@H]3C2)c1
C 3.612 1.545 -1.209
C 3.050 1.625 -2.496
N 2.345 0.535 -2.793
N 2.456 -0.251 -1.710
C 1.695 -1.497 -1.659
N 0.271 -1.319 -1.682
C -0.263 -0.419 -0.659
C -1.726 -0.124 -1.026
C -2.476 0.761 -0.016
C -2.294 0.083 1.320
C -2.518 0.588 2.761
C -1.266 -0.257 3.146
C -0.822 -0.084 1.678
C -0.100 -1.025 0.746
C 3.196 0.319 -0.734
H 4.228 2.266 -0.704
H 3.129 2.419 -3.217
H 1.982 -2.096 -2.519
H 2.005 -2.008 -0.751
H 0.012 -0.968 -2.596
H 0.279 0.539 -0.663
H -2.247 -1.081 -1.114
H -1.739 0.337 -2.016
H -2.043 1.765 0.008
H -3.521 0.858 -0.316
H -2.730 -0.922 1.263
H -2.303 1.653 2.851
H -3.464 0.363 3.248
H -1.551 -1.288 3.358
H -0.613 0.111 3.933
H -0.358 0.907 1.604
H -0.552 -2.020 0.765
H 0.958 -1.130 0.997
H 3.368 -0.184 0.201

Rotational constants (GHz): 1.188, 0.328, 0.309

OCCc1ncc(C#Cc2cnnnc2)nn1, C10H8N6O:

25
OCCc1ncc(C#Cc2cnnnc2)nn1
O 2.495 -3.982 1.776
C 3.245 -2.898 2.281
C 2.374 -1.826 2.915
C 1.496 -1.089 1.950
N 0.896 0.032 2.394
C 0.135 0.651 1.520
C -0.022 0.150 0.217
C -0.846 0.813 -0.740
C -1.555 1.394 -1.528
C -2.382 2.051 -2.478
C -3.064 3.229 -2.201
N -3.838 3.829 -3.102
N -3.976 3.304 -4.310
N -3.356 2.184 -4.647
C -2.576 1.562 -3.765
N 0.593 -0.970 -0.164
N 1.360 -1.593 0.722
H 1.996 -3.631 1.030
H 3.906 -3.308 3.041
H 3.868 -2.455 1.499
H 2.990 -1.087 3.431
H 1.731 -2.282 3.672
H -0.369 1.557 1.830
H -2.999 3.713 -1.236
H -2.101 0.653 -4.107

Rotational constants (GHz): 1.996, 0.141, 0.132

C=CC[C@H]([SiH3])Br, C4H9BrSi:

15
C=CC[C@H]([SiH3])Br
C -0.398 -0.572 -2.660
C -0.060 -0.999 -1.444
C 0.489 -0.107 -0.375
C -0.384 -0.039 0.876
Si 0.228 1.185 2.165
Br -0.437 -1.791 1.769
H -0.281 0.466 -2.945
H -0.796 -1.248 -3.402
H -0.187 -2.043 -1.185
H 1.490 -0.436 -0.083
H 0.583 0.909 -0.769
H -1.421 0.153 0.605
H 0.240 2.534 1.557
H 1.599 0.812 2.556
H -0.665 1.176 3.335

Rotational constants (GHz): 2.009, 1.243, 0.801